**Tautomeric equilibria, computed (isolated molecules, 298.15 K, ±0.6 kcal/mol)**

tautomer A: tautomer B, ΔH (A to B) (kcal/mol), ΔG (A to B) (kcal/mol), B at equilibrium (%)
CC(=O)ON1CCN(c2ccccc2)CC1: C=C(O)ON1CCN(c2ccccc2)CC1, 22.6, 23.6, <1
COc1cc2ccc(C(N)=O)cc2o1: COc1cc2ccc(C(=N)O)cc2o1, 11.3, 11.5, <1
COC(=O)C1CCCC(Cl)O1: COC(O)=C1CCCC(Cl)O1, 25.8, 25.5, <1